Effects of one substituent, computed (gas phase, 298.15 K, ±3 kJ/mol)

Bond dissociation enthalpy:

substituent      molecule                         product                                   bond dissociation enthalpy (kJ/mol)
vinyl            C=CCOC(=O)NCS(C)(=O)=O           C=C[CH]OC(=O)NCS(C)(=O)=O + [H]           351.1
phenyl           CS(=O)(=O)CNC(=O)OCc1ccccc1      CS(=O)(=O)CNC(=O)O[CH]c1ccccc1 + [H]      367.9
ethynyl          C#CCOC(=O)NCS(C)(=O)=O           C#C[CH]OC(=O)NCS(C)(=O)=O + [H]           368.6
cyano            CS(=O)(=O)CNC(=O)OCC#N           CS(=O)(=O)CNC(=O)O[CH]C#N + [H]           382.4
acetyl           CC(=O)COC(=O)NCS(C)(=O)=O        CC(=O)[CH]OC(=O)NCS(C)(=O)=O + [H]        386.0
carbamoyl        CS(=O)(=O)CNC(=O)OCC(N)=O        CS(=O)(=O)CNC(=O)O[CH]C(N)=O + [H]        388.9
formyl           CS(=O)(=O)CNC(=O)OCC=O           CS(=O)(=O)CNC(=O)O[CH]C=O + [H]           391.3
carboxy          CS(=O)(=O)CNC(=O)OCC(=O)O        CS(=O)(=O)CNC(=O)O[CH]C(=O)O + [H]        397.4
methoxycarbonyl  COC(=O)COC(=O)NCS(C)(=O)=O       COC(=O)[CH]OC(=O)NCS(C)(=O)=O + [H]       399.4
methylthio       CSCOC(=O)NCS(C)(=O)=O            CS[CH]OC(=O)NCS(C)(=O)=O + [H]            402.4
mercapto         CS(=O)(=O)CNC(=O)OCS             CS(=O)(=O)CNC(=O)O[CH]S + [H]             406.5
dimethylamino    CN(C)COC(=O)NCS(C)(=O)=O         CN(C)[CH]OC(=O)NCS(C)(=O)=O + [H]         406.7
cyclopropyl      CS(=O)(=O)CNC(=O)OCC1CC1         CS(=O)(=O)CNC(=O)O[CH]C1CC1 + [H]         408.1
methyl           CCOC(=O)NCS(C)(=O)=O             C[CH]OC(=O)NCS(C)(=O)=O + [H]             410.5
hydroxy          CS(=O)(=O)CNC(=O)OCO             CS(=O)(=O)CNC(=O)O[CH]O + [H]             411.8
ethyl            CCCOC(=O)NCS(C)(=O)=O            CC[CH]OC(=O)NCS(C)(=O)=O + [H]            411.9
methoxy          COCOC(=O)NCS(C)(=O)=O            CO[CH]OC(=O)NCS(C)(=O)=O + [H]            413.7
amino            CS(=O)(=O)CNC(=O)OCN             CS(=O)(=O)CNC(=O)O[CH]N + [H]             414.0
chloro           CS(=O)(=O)CNC(=O)OCCl            CS(=O)(=O)CNC(=O)O[CH]Cl + [H]            414.2
benzyl           CS(=O)(=O)CNC(=O)OCCc1ccccc1     CS(=O)(=O)CNC(=O)O[CH]Cc1ccccc1 + [H]     414.9
tert-butyl       CC(C)(C)COC(=O)NCS(C)(=O)=O      CC(C)(C)[CH]OC(=O)NCS(C)(=O)=O + [H]      415.4
isopropyl        CC(C)COC(=O)NCS(C)(=O)=O         CC(C)[CH]OC(=O)NCS(C)(=O)=O + [H]         416.0
H                COC(=O)NCS(C)(=O)=O              [CH2]OC(=O)NCS(C)(=O)=O + [H]             417.4
aminomethyl      CS(=O)(=O)CNC(=O)OCCN            CS(=O)(=O)CNC(=O)O[CH]CN + [H]            417.6
nitro            CS(=O)(=O)CNC(=O)OC[N+](=O)[O-]  CS(=O)(=O)CNC(=O)O[CH][N+](=O)[O-] + [H]  418.0
acetamido        CC(=O)NCOC(=O)NCS(C)(=O)=O       CC(=O)N[CH]OC(=O)NCS(C)(=O)=O + [H]       419.7
bromo            CS(=O)(=O)CNC(=O)OCBr            CS(=O)(=O)CNC(=O)O[CH]Br + [H]            420.9
trifluoromethyl  CS(=O)(=O)CNC(=O)OCC(F)(F)F      CS(=O)(=O)CNC(=O)O[CH]C(F)(F)F + [H]      421.5
hydroxymethyl    CS(=O)(=O)CNC(=O)OCCO            CS(=O)(=O)CNC(=O)O[CH]CO + [H]            422.3
methylsulfonyl   CS(=O)(=O)CNC(=O)OCS(C)(=O)=O    CS(=O)(=O)[CH]OC(=O)NCS(C)(=O)=O + [H]    425.5
fluoro           CS(=O)(=O)CNC(=O)OCF             CS(=O)(=O)CNC(=O)O[CH]F + [H]             429.6
acetoxy          CC(=O)OCOC(=O)NCS(C)(=O)=O       CC(=O)O[CH]OC(=O)NCS(C)(=O)=O + [H]       429.8

Hydrogenation of the C=C bond with [H][H]:

substituent     molecule                    product                    reaction enthalpy (kJ/mol)
trimethylsilyl  C[Si](C)(C)C1C=C1Oc1ccccc1  C[Si](C)(C)C1CC1Oc1ccccc1  -241.5
ethynyl         C#CC1C=C1Oc1ccccc1          C#CC1CC1Oc1ccccc1          -230.1
H               C1=C(Oc2ccccc2)C1           c1ccc(OC2CC2)cc1           -227.8
methyl          CC1C=C1Oc1ccccc1            CC1CC1Oc1ccccc1            -226.8
4-methylphenyl  Cc1ccc(C2C=C2Oc2ccccc2)cc1  Cc1ccc(C2CC2Oc2ccccc2)cc1  -225.7
difluoromethyl  FC(F)C1C=C1Oc1ccccc1        FC(F)C1CC1Oc1ccccc1        -223.8
4-pyridyl       C1=C(Oc2ccccc2)C1c1ccncc1   c1ccc(OC2CC2c2ccncc2)cc1   -215.2

Proton affinity:

substituent      molecule                                   product                                        proton affinity (kJ/mol)
cyano            N#CCC(=O)Nc1cccc([N+](=O)[O-])c1           N#CCC(=[OH+])Nc1cccc([N+](=O)[O-])c1           808.6
nitro            O=C(C[N+](=O)[O-])Nc1cccc([N+](=O)[O-])c1  O=[N+]([O-])CC(=[OH+])Nc1cccc([N+](=O)[O-])c1  816.3
fluoro           O=C(CF)Nc1cccc([N+](=O)[O-])c1             O=[N+]([O-])c1cccc(NC(=[OH+])CF)c1             822.4
trifluoromethyl  O=C(CC(F)(F)F)Nc1cccc([N+](=O)[O-])c1      O=[N+]([O-])c1cccc(NC(=[OH+])CC(F)(F)F)c1      825.3
chloro           O=C(CCl)Nc1cccc([N+](=O)[O-])c1            O=[N+]([O-])c1cccc(NC(=[OH+])CCl)c1            829.4
bromo            O=C(CBr)Nc1cccc([N+](=O)[O-])c1            O=[N+]([O-])c1cccc(NC(=[OH+])CBr)c1            833.2
methylsulfonyl   CS(=O)(=O)CC(=O)Nc1cccc([N+](=O)[O-])c1    CS(=O)(=O)CC(=[OH+])Nc1cccc([N+](=O)[O-])c1    844.9
ethynyl          C#CCC(=O)Nc1cccc([N+](=O)[O-])c1           C#CCC(=[OH+])Nc1cccc([N+](=O)[O-])c1           851.8
H                CC(=O)Nc1cccc([N+](=O)[O-])c1              CC(=[OH+])Nc1cccc([N+](=O)[O-])c1              853.6
mercapto         O=C(CS)Nc1cccc([N+](=O)[O-])c1             O=[N+]([O-])c1cccc(NC(=[OH+])CS)c1             853.6
formyl           O=CCC(=O)Nc1cccc([N+](=O)[O-])c1           O=CCC(=[OH+])Nc1cccc([N+](=O)[O-])c1           857.8
methoxy          COCC(=O)Nc1cccc([N+](=O)[O-])c1            COCC(=[OH+])Nc1cccc([N+](=O)[O-])c1            860.1
methyl           CCC(=O)Nc1cccc([N+](=O)[O-])c1             CCC(=[OH+])Nc1cccc([N+](=O)[O-])c1             860.4
carboxy          O=C(O)CC(=O)Nc1cccc([N+](=O)[O-])c1        O=C(O)CC(=[OH+])Nc1cccc([N+](=O)[O-])c1        864.5
methylthio       CSCC(=O)Nc1cccc([N+](=O)[O-])c1            CSCC(=[OH+])Nc1cccc([N+](=O)[O-])c1            864.7
ethyl            CCCC(=O)Nc1cccc([N+](=O)[O-])c1            CCCC(=[OH+])Nc1cccc([N+](=O)[O-])c1            865.4
vinyl            C=CCC(=O)Nc1cccc([N+](=O)[O-])c1           C=CCC(=[OH+])Nc1cccc([N+](=O)[O-])c1           869.0
acetoxy          CC(=O)OCC(=O)Nc1cccc([N+](=O)[O-])c1       CC(=O)OCC(=[OH+])Nc1cccc([N+](=O)[O-])c1       869.9
isopropyl        CC(C)CC(=O)Nc1cccc([N+](=O)[O-])c1         CC(C)CC(=[OH+])Nc1cccc([N+](=O)[O-])c1         870.2
tert-butyl       CC(C)(C)CC(=O)Nc1cccc([N+](=O)[O-])c1      CC(C)(C)CC(=[OH+])Nc1cccc([N+](=O)[O-])c1      874.3
acetyl           CC(=O)CC(=O)Nc1cccc([N+](=O)[O-])c1        CC(=O)CC(=[OH+])Nc1cccc([N+](=O)[O-])c1        876.0
cyclopropyl      O=C(CC1CC1)Nc1cccc([N+](=O)[O-])c1         O=[N+]([O-])c1cccc(NC(=[OH+])CC2CC2)c1         878.9
methoxycarbonyl  COC(=O)CC(=O)Nc1cccc([N+](=O)[O-])c1       COC(=O)CC(=[OH+])Nc1cccc([N+](=O)[O-])c1       882.3
amino            NCC(=O)Nc1cccc([N+](=O)[O-])c1             NCC(=[OH+])Nc1cccc([N+](=O)[O-])c1             882.8
hydroxymethyl    O=C(CCO)Nc1cccc([N+](=O)[O-])c1            O=[N+]([O-])c1cccc(NC(=[OH+])CCO)c1            888.4
carbamoyl        NC(=O)CC(=O)Nc1cccc([N+](=O)[O-])c1        NC(=O)CC(=[OH+])Nc1cccc([N+](=O)[O-])c1        888.8
acetamido        CC(=O)NCC(=O)Nc1cccc([N+](=O)[O-])c1       CC(=O)NCC(=[OH+])Nc1cccc([N+](=O)[O-])c1       893.8